## Computed isomers (gas phase, 298.15 K)

### C7H12O2 (±0.4 kcal/mol)

{"isomer": "O=C[C@H]1CCCCOC1", "relative_enthalpy_kcal_per_mol": 5.5}
{"isomer": "O=C[C@H]1CCCOCC1", "relative_enthalpy_kcal_per_mol": 4.6}
{"isomer": "C1CO[C@H]2COC[C@H]2C1", "relative_enthalpy_kcal_per_mol": 3.4}
{"isomer": "C1C[C@H]2CCO[C@H]2CO1", "relative_enthalpy_kcal_per_mol": 3.3}
{"isomer": "C1C[C@H]2OCC[C@H]2CO1", "relative_enthalpy_kcal_per_mol": 1.9}
{"isomer": "C1CO[C@H]2CCO[C@H]2C1", "relative_enthalpy_kcal_per_mol": 0.0}

### C13H23BrN2OS (±0.8 kcal/mol)

{"isomer": "CN[C@]12CC[C@H](S)[C@@H]1[C@@]1(Br)C[C@H](CN)[C@H]1[C@@H]2CO", "relative_enthalpy_kcal_per_mol": 56.3}
{"isomer": "CN[C@H](C#N)COCC(C)(C)[C@H]1CCC[C@H](Br)S1", "relative_enthalpy_kcal_per_mol": 39.1}
{"isomer": "CC(=O)N[C@H]1[C@H](N[C@@H]2CCCCS2)CCC[C@H]1Br", "relative_enthalpy_kcal_per_mol": 0.0}

### C14H18N2O (±0.3 kcal/mol)

{"isomer": "C(=N/CCO[C@H]1CC[C@H]2C[C@H]21)/c1cccnc1", "relative_enthalpy_kcal_per_mol": 0.8}
{"isomer": "C(=N/CCO[C@H]1CC[C@@H]2C[C@@H]21)/c1cccnc1", "relative_enthalpy_kcal_per_mol": 0.0}